**Calculated acidities (isolated molecules, 298.15 K, ±2 kJ/mol)**

**C=C(C)S(C)=O**

ion formed: atom; deprotonation enthalpy (kJ/mol)
C=C(C)S([CH2-])=O: C; 1559

**COC(CC#N)=NC[N+](=O)[O-]**

COC([CH-]C#N)=NC[N+](=O)[O-]: C; 1389
COC(CC#N)=N[CH-][N+](=O)[O-]: C; 1415

**CCN1CCC(C(=O)O)CC1=O**

CCN1CCC(C(=O)[O-])CC1=O: O; 1408
CCN1CC[C-](C(=O)O)CC1=O: C; 1505
CCN1CCC(C(=O)O)[CH-]C1=O: C; 1542

**CN(C)CNc1cccc(CN)c1**

CN(C)C[N-]c1cccc(CN)c1: N; 1501
CN(C)CNc1cccc(C[NH-])c1: N; 1637

**c1ccc(COC23CNCCC2CCSC3)cc1**

c1ccc(COC23C[N-]CCC2CCSC3)cc1: N; 1589

**O=C(CO)C(O)c1ccccc1**

O=C(CO)[C-](O)c1ccccc1: C; 1422
O=C(CO)C([O-])c1ccccc1: O; 1456
O=C([CH-]O)C(O)c1ccccc1: C; 1459
O=C(C[O-])C(O)c1ccccc1: O; 1489

**CCCOC[N+](=O)[O-]**

CCCO[CH-][N+](=O)[O-]: C; 1493

**NC(=O)COC(=O)C(N)N**

[NH-]C(=O)COC(=O)C(N)N: N; 1457
NC(=O)COC(=O)[C-](N)N: C; 1500
NC(=O)[CH-]OC(=O)C(N)N: C; 1537

**C=NCS**

C=NC[S-]: S; 1468

**C#CCC(C)CC(F)(F)F**

[C-]#CCC(C)CC(F)(F)F: C; 1563